Isomers, calculated (gas phase, 298.15 K)

C12H17FN4O3 (±1.3 kJ/mol)

| isomer | ΔH relative to the lowest isomer listed (kJ/mol) |
| --- | --- |
| O=C(Nc1nc(F)co1)N[C@@H]1CCCC[C@@H]2OCN[C@H]21 | 4.4 |
| O=C(Nc1nc(F)co1)N[C@@H]1CCCC[C@H]2OCN[C@H]12 | 9.8 |
| O=C(Nc1nc(F)co1)N[C@@H]1CCCC[C@@H]2OCN[C@@H]21 | 15.7 |
| O=C(Nc1nc(F)co1)N[C@@H]1CCCC[C@H]2OCN[C@@H]12 | 0.0 |

C12H15NO2 (±1 kJ/mol)

| isomer | ΔH relative to the lowest isomer listed (kJ/mol) |
| --- | --- |
| CC(C)C/C=C/c1cccc([N+](=O)[O-])c1 | 0.0 |
| CC(C)C/C=C\c1cccc([N+](=O)[O-])c1 | 8.0 |

C7H12ClN (±0.8 kJ/mol)

| isomer | ΔH relative to the lowest isomer listed (kJ/mol) |
| --- | --- |
| CN(C)/C(=C/Cl)C1CC1 | 0.0 |
| CN(C)/C(=C\Cl)C1CC1 | 14.0 |

C15H29N2O3PS (±4 kJ/mol)

| isomer | ΔH relative to the lowest isomer listed (kJ/mol) |
| --- | --- |
| C[P@@](CS(N)(=O)=O)[C@H]1CC[C@H](C(=O)C[C@@H]2CCCCN2)CC1 | 0.0 |
| CSC[P@@](CC(C)=O)[C@@H]1NC[C@@H](CO)[C@]2(CO)CCNC[C@@H]12 | 99.2 |